# Computed conformers (gas phase, atoms numbered as in the SMILES, hydrogens last, machine-learned potential, ±0.1 kcal/mol)

## OCC[C@@H]1CS[C@@H]2CCC[C@]12CO

conformer: shape | relative energy (kcal/mol)
1: H14-O1-C2-C3 174°; O1-C2-C3-C4 -66°; C2-C3-C4-C5 -103°; C10-C11-C12-O13 -65°; C11-C12-O13-H31 -71°; hydrogen bond O13-H···O1 1.97 Å | 0.00
2: H14-O1-C2-C3 169°; O1-C2-C3-C4 48°; C2-C3-C4-C5 -177°; C10-C11-C12-O13 -178°; C11-C12-O13-H31 77°; hydrogen bond O13-H···O1 1.99 Å | 0.22
3: H14-O1-C2-C3 -72°; O1-C2-C3-C4 51°; C2-C3-C4-C5 -167°; C10-C11-C12-O13 -173°; C11-C12-O13-H31 -165°; hydrogen bond O1-H···O13 2.00 Å | 0.97
4: H14-O1-C2-C3 180°; O1-C2-C3-C4 74°; C2-C3-C4-C5 -67°; C10-C11-C12-O13 -178°; C11-C12-O13-H31 -172° | 2.58

## OCC[C@@H]1CS[C@H]2CCC[C@@]12CO

1: H14-O1-C2-C3 -79°; O1-C2-C3-C4 -65°; C2-C3-C4-C5 -128°; C10-C11-C12-O13 59°; C11-C12-O13-H31 75°; hydrogen bond O13-H···O1 1.92 Å | 0.00
2: H14-O1-C2-C3 -179°; O1-C2-C3-C4 -58°; C2-C3-C4-C5 -62°; C10-C11-C12-O13 180°; C11-C12-O13-H31 47° | 0.01
3: H14-O1-C2-C3 67°; O1-C2-C3-C4 57°; C2-C3-C4-C5 -173°; C10-C11-C12-O13 -179°; C11-C12-O13-H31 47° | 0.85
4: H14-O1-C2-C3 75°; O1-C2-C3-C4 -62°; C2-C3-C4-C5 -63°; C10-C11-C12-O13 -180°; C11-C12-O13-H31 49° | 0.90
5: H14-O1-C2-C3 61°; O1-C2-C3-C4 -180°; C2-C3-C4-C5 -65°; C10-C11-C12-O13 -180°; C11-C12-O13-H31 48° | 1.21

## OCC[C@@H]1CS[C@@H]2CCNC[C@@H]2C1

1: H14-O1-C2-C3 63°; O1-C2-C3-C4 55°; C2-C3-C4-C5 178°; C3 on C4 axial; C8 on C7 equatorial; C11 on C12 axial; S6 on C7 axial; C13 on C12 equatorial | 0.00
2: H14-O1-C2-C3 -70°; O1-C2-C3-C4 63°; C2-C3-C4-C5 -168° | 2.03
3: H14-O1-C2-C3 59°; O1-C2-C3-C4 -178°; C2-C3-C4-C5 -59° | 2.09
4: H14-O1-C2-C3 176°; O1-C2-C3-C4 176°; C2-C3-C4-C5 -167° | 2.14
5: H14-O1-C2-C3 177°; O1-C2-C3-C4 73°; C2-C3-C4-C5 -64° | 2.46

## OCC[C@@H]1CS[C@@H]2CCNC[C@H]2C1

1: H14-O1-C2-C3 -64°; O1-C2-C3-C4 -54°; C2-C3-C4-C5 -59°; C3 on C4 axial; C8 on C7 equatorial; C11 on C12 equatorial; S6 on C7 equatorial; C13 on C12 equatorial | 0.00
2: H14-O1-C2-C3 -69°; O1-C2-C3-C4 -78°; C2-C3-C4-C5 -178°; C3 on C4 axial; C8 on C7 equatorial; C11 on C12 equatorial; S6 on C7 equatorial; C13 on C12 equatorial | 0.79
3: H14-O1-C2-C3 -57°; O1-C2-C3-C4 177°; C2-C3-C4-C5 -173°; C3 on C4 axial; C8 on C7 equatorial; C11 on C12 equatorial; S6 on C7 equatorial; C13 on C12 equatorial | 0.90
4: H14-O1-C2-C3 60°; O1-C2-C3-C4 171°; C2-C3-C4-C5 -177°; C3 on C4 axial; C8 on C7 equatorial; C11 on C12 equatorial; S6 on C7 equatorial; C13 on C12 equatorial | 0.93
5: H14-O1-C2-C3 53°; O1-C2-C3-C4 -73°; C2-C3-C4-C5 85°; C3 on C4 axial; C8 on C7 equatorial; C11 on C12 equatorial; S6 on C7 equatorial; C13 on C12 equatorial | 1.66

## OCC[C@@H]1CS[C@H]2CCNC[C@@H]2C1

1: H14-O1-C2-C3 -178°; O1-C2-C3-C4 -57°; C2-C3-C4-C5 -61°; C3 on C4 equatorial; C8 on C7 equatorial; C11 on C12 equatorial; S6 on C7 equatorial; C13 on C12 equatorial | 0.00
2: H14-O1-C2-C3 -66°; O1-C2-C3-C4 61°; C2-C3-C4-C5 -176°; C3 on C4 equatorial; C8 on C7 equatorial; C11 on C12 equatorial; S6 on C7 equatorial; C13 on C12 equatorial | 0.51
3: H14-O1-C2-C3 178°; O1-C2-C3-C4 174°; C2-C3-C4-C5 -171°; C3 on C4 equatorial; C8 on C7 equatorial; C11 on C12 equatorial; S6 on C7 equatorial; C13 on C12 equatorial | 0.66
4: H14-O1-C2-C3 62°; O1-C2-C3-C4 172°; C2-C3-C4-C5 -173°; C3 on C4 equatorial; C8 on C7 equatorial; C11 on C12 equatorial; S6 on C7 equatorial; C13 on C12 equatorial | 0.86
5: H14-O1-C2-C3 65°; O1-C2-C3-C4 76°; C2-C3-C4-C5 -62°; C3 on C4 equatorial; C8 on C7 equatorial; C11 on C12 equatorial; S6 on C7 equatorial; C13 on C12 equatorial | 0.94

## OCC[C@@H]1CS[C@H]2CCNC[C@H]2C1

1: H14-O1-C2-C3 69°; O1-C2-C3-C4 -61°; C2-C3-C4-C5 -62°; C3 on C4 equatorial; C8 on C7 equatorial; C11 on C12 axial; S6 on C7 axial; C13 on C12 equatorial | 0.00
2: H14-O1-C2-C3 63°; O1-C2-C3-C4 74°; C2-C3-C4-C5 -65°; C3 on C4 equatorial; C8 on C7 equatorial; C11 on C12 axial; S6 on C7 axial; C13 on C12 equatorial | 0.50
3: H14-O1-C2-C3 -180°; O1-C2-C3-C4 -180°; C2-C3-C4-C5 63°; C3 on C4 equatorial; C8 on C7 equatorial; C11 on C12 axial; S6 on C7 axial; C13 on C12 equatorial | 1.28
4: H14-O1-C2-C3 176°; O1-C2-C3-C4 62°; C2-C3-C4-C5 44°; C3 on C4 equatorial; C8 on C7 equatorial; C11 on C12 axial; S6 on C7 axial; C13 on C12 equatorial | 1.30
5: H14-O1-C2-C3 -59°; O1-C2-C3-C4 -177°; C2-C3-C4-C5 63°; C3 on C4 equatorial; C8 on C7 equatorial; C11 on C12 axial; S6 on C7 axial; C13 on C12 equatorial | 1.41